Computed bond lengths and angles (isolated molecules, atoms numbered as in the SMILES, hydrogens last)

COC[C@@H](O)/C=C/Br

bond: length (Å)
C1-O2: 1.411
O2-C3: 1.411
C3-C4: 1.516
C4-O5: 1.411
C4-C6: 1.496
C6=C7: 1.326
C7-Br8: 1.884

angle: value (degrees)
C1-O2-C3: 111.9
O2-C3-C4: 106.8
C3-C4-O5: 110.0
C3-C4-C6: 110.6
O5-C4-C6: 109.8
C4-C6-C7: 122.5
C6-C7-Br8: 122.1

COC[C@@H](O)/C=C\C(C)=O

bond: length (Å)
C1-O2: 1.409
O2-C3: 1.413
C3-C4: 1.518
C4-O5: 1.419
C4-C6: 1.494
C6=C7: 1.340
C7-C8: 1.482
C8-C9: 1.506
C8=O10: 1.217

angle: value (degrees)
C1-O2-C3: 111.8
O2-C3-C4: 106.4
C3-C4-O5: 109.8
C3-C4-C6: 111.0
O5-C4-C6: 106.6
C4-C6-C7: 127.6
C6-C7-C8: 124.7
C7-C8-C9: 115.9
C7-C8-O10: 122.4
C9-C8-O10: 121.7

COC[C@@H](O)/C=C/CCO

bond: length (Å)
C1-O2: 1.413
O2-C3: 1.412
C3-C4: 1.521
C4-O5: 1.422
C4-C6: 1.491
C6=C7: 1.333
C7-C8: 1.492
C8-C9: 1.533
C9-O10: 1.412

angle: value (degrees)
C1-O2-C3: 111.6
O2-C3-C4: 108.4
C3-C4-O5: 104.9
C3-C4-C6: 109.4
O5-C4-C6: 113.5
C4-C6-C7: 123.0
C6-C7-C8: 123.5
C7-C8-C9: 108.3
C8-C9-O10: 112.4

COC[C@@H](O)/C=C\CCO

bond: length (Å)
C1-O2: 1.410
O2-C3: 1.412
C3-C4: 1.514
C4-O5: 1.432
C4-C6: 1.500
C6=C7: 1.336
C7-C8: 1.500
C8-C9: 1.530
C9-O10: 1.409

angle: value (degrees)
C1-O2-C3: 111.9
O2-C3-C4: 107.2
C3-C4-O5: 109.2
C3-C4-C6: 112.3
O5-C4-C6: 110.3
C4-C6-C7: 125.0
C6-C7-C8: 127.2
C7-C8-C9: 112.1
C8-C9-O10: 113.0

COC[C@@H](O)/C=C/CF

bond: length (Å)
C1-O2: 1.410
O2-C3: 1.412
C3-C4: 1.516
C4-O5: 1.413
C4-C6: 1.494
C6=C7: 1.329
C7-C8: 1.489
C8-F9: 1.385

angle: value (degrees)
C1-O2-C3: 112.0
O2-C3-C4: 106.9
C3-C4-O5: 109.8
C3-C4-C6: 110.8
O5-C4-C6: 110.0
C4-C6-C7: 123.7
C6-C7-C8: 124.0
C7-C8-F9: 111.5

COC[C@@H](O)/C=C\CF

bond: length (Å)
C1-O2: 1.411
O2-C3: 1.411
C3-C4: 1.517
C4-O5: 1.416
C4-C6: 1.496
C6=C7: 1.334
C7-C8: 1.489
C8-F9: 1.391

angle: value (degrees)
C1-O2-C3: 112.1
O2-C3-C4: 107.0
C3-C4-O5: 109.7
C3-C4-C6: 111.0
O5-C4-C6: 107.4
C4-C6-C7: 126.4
C6-C7-C8: 125.7
C7-C8-F9: 109.4